**Geometry of C[C@H]1N[C@H]2OCC[C@@H]2C[C@H]1Sc1nnns1, C9H14N4OS2, calculated (gas phase, Å, at the energy minimum)**

Rotational constants (GHz): 1.180, 0.218, 0.207

30
C[C@H]1N[C@H]2OCC[C@@H]2C[C@H]1Sc1nnns1 C9H14N4OS2
H 1.994 -1.049 0.161
H -0.192 -2.070 -0.350
C -0.188 -0.157 -1.378
H -2.320 -0.045 -1.685
O 1.384 2.840 -0.058
H 3.241 3.292 0.739
H 0.319 1.115 1.517
H 1.853 3.538 1.810
H 3.340 0.968 1.199
C -2.639 -1.996 0.544
C 1.207 0.777 0.968
H 1.111 -1.288 1.668
S -4.214 -2.151 1.183
H -1.350 0.159 -3.144
N -3.401 -3.839 -0.394
C -0.135 -1.015 -0.090
N -0.013 1.277 -1.145
H 2.459 1.387 2.671
C 1.181 1.485 -0.374
N -4.437 -3.570 0.294
C -1.431 -0.395 -2.211
H -1.559 -1.453 -2.427
C 2.287 2.877 1.061
C 2.430 1.431 1.585
C 1.126 -0.719 0.739
H -0.813 1.649 -0.641
H 2.018 1.105 -0.984
N -2.359 -2.977 -0.286
S -1.584 -0.698 0.989
H 0.684 -0.480 -1.960